Reaction enthalpies from bond strengths (computed, gas phase, 298.15 K, bond dissociation enthalpies in kcal/mol, ±0.5 kcal/mol)

[N-]=[N+]=CCC(=O)NCC1CC1 + C -> CCC(=O)NCC1CC1 + C=[N+]=[N-]
Broken: C-C in [N-]=[N+]=CCC(=O)NCC1CC1 81.5, C-H in C 104.7
Formed: C-C in CCC(=O)NCC1CC1 86.5, C-H in C=[N+]=[N-] 98.3
ΔH = 186.2 - 184.8 = 1.4 kcal/mol